**Isomers, computed (isolated molecules, 298.15 K, ±0.19 kcal/mol)**

**C3H4O3**

{"isomer": "[O-]/[O+]=C/[C@@H]1CO1", "enthalpy_above_the_lowest_of_these_kcal_per_mol": 2.1}
{"isomer": "[O-]/[O+]=C\\[C@@H]1CO1", "enthalpy_above_the_lowest_of_these_kcal_per_mol": 0.0}

**C8H16O3S**

{"isomer": "CC(C)[C@@H]1CO[C@@H](S(C)(=O)=O)C1", "enthalpy_above_the_lowest_of_these_kcal_per_mol": 0.2}
{"isomer": "CC(C)[C@@H]1CO[C@H](S(C)(=O)=O)C1", "enthalpy_above_the_lowest_of_these_kcal_per_mol": 0.0}